Boat cut from table salt, Na12Cl12, calculated

Root-mean-square spreads of the atoms along three axes (Å): as cut 3.8 × 3.7 × 1.1, relaxed 2.8 × 2.5 × 1.5

Energy released: 9.6 eV, ±2%


Pyramid cut from diamond, C13H18, heated, 1.5 ps at each temperature

| temperature (K) | bonds left from before heating | pieces | outcome |
| --- | --- | --- | --- |
| 300 | 100% | 1 | holds its shape |
| 700 | 100% | 1 | holds its shape |
| 1100 | 100% | 1 | holds its shape |
| 1600 | 100% | 1 | holds its shape |
| 2200 | 100% | 1 | holds its shape |


Rocket cut from calcium oxide, Ca20O20

Root-mean-square spreads of the atoms along three axes (Å): as cut 5.2 × 2.4 × 2.2, relaxed 6.4 × 1.3 × 1.2

Energy released: 29.8 eV, ±2%


Six-legged bug cut from silicon carbide, C25H56Si23, heated, 1.5 ps at each temperature

| temperature (K) | bonds left from before heating | pieces | outcome |
| --- | --- | --- | --- |
| 300 | 100% | 1 | holds its shape |
| 700 | 100% | 1 | holds its shape |
| 1100 | 100% | 1 | holds its shape |
| 1600 | 100% | 1 | holds its shape |
| 2200 | 100% | 1 | holds its shape |


Snowman cut from different solids and heated, 1.5 ps at each temperature

| cut from | atoms | 300 K | 700 K | 1100 K | 1600 K | 2200 K |
| --- | --- | --- | --- | --- | --- | --- |
| germanium | Ge47H50 | holds its shape | holds its shape | holds its shape | holds its shape | holds its shape |
| cubic boron nitride | B16H36N16 | holds its shape | holds its shape | holds its shape | holds its shape | loses a piece |
| diamond | C46H44 | holds its shape | holds its shape | holds its shape | holds its shape | holds its shape |
| magnesium oxide | Mg13O13 | holds its shape | bends but holds | holds its shape | bends but holds | rearranges |
| silicon | H62Si58 | holds its shape | holds its shape | holds its shape | holds its shape | holds its shape |
| diamond | C34H36 | holds its shape | holds its shape | holds its shape | holds its shape | holds its shape |
| germanium | Ge32H36 | holds its shape | holds its shape | holds its shape | holds its shape | holds its shape |
| table salt | Na22Cl22 | loses its shape without heat | loses its shape without heat | loses its shape without heat | loses its shape without heat | loses its shape without heat |
| diamond | C30H36 | holds its shape | holds its shape | holds its shape | holds its shape | holds its shape |
| zinc oxide | Zn19O19 | bends but holds | bends but holds | rearranges | rearranges | loses its order |
| silver | Ag42 | loses its shape without heat | loses its shape without heat | loses its shape without heat | loses its shape without heat | loses its shape without heat |
| diamond | C33H46 | holds its shape | holds its shape | holds its shape | holds its shape | holds its shape |
| copper | Cu46 | loses its shape without heat | loses its shape without heat | loses its shape without heat | loses its shape without heat | loses its shape without heat |
| germanium | Ge31H38 | bends but holds | bends but holds | bends but holds | bends but holds | bends but holds |
| silver | Ag48 | loses its shape without heat | loses its shape without heat | loses its shape without heat | loses its shape without heat | loses its shape without heat |
| magnesium oxide | Mg17O17 | loses its shape without heat | loses its shape without heat | loses its shape without heat | loses its shape without heat | loses its shape without heat |
| lithium fluoride | Li16F16 | bends but holds | bends but holds | loses its order | loses its order | loses its order |
| silver chloride | Ag15Cl15 | loses its shape without heat | loses its shape without heat | loses its shape without heat | loses its shape without heat | loses its shape without heat |
| silicon | H36Si31 | holds its shape | holds its shape | holds its shape | holds its shape | holds its shape |
| calcium oxide | Ca27O27 | holds its shape | holds its shape | bends but holds | rearranges | rearranges |
| silicon | H56Si65 | holds its shape | holds its shape | holds its shape | holds its shape | holds its shape |
| silicon carbide | C24H56Si27 | holds its shape | holds its shape | holds its shape | holds its shape | holds its shape |
| silicon carbide | C15H34Si16 | holds its shape | holds its shape | holds its shape | holds its shape | holds its shape |
| germanium | Ge58H56 | holds its shape | holds its shape | holds its shape | holds its shape | holds its shape |
| calcium oxide | Ca17O17 | holds its shape | bends but holds | bends but holds | rearranges | loses its order |
| calcium oxide | Ca17O17 | bends but holds | bends but holds | bends but holds | bends but holds | bends but holds |
| potassium bromide | K16Br16 | bends but holds | bends but holds | bends but holds | loses its order | loses its order |
| copper | Cu38 | loses its shape without heat | loses its shape without heat | loses its shape without heat | loses its shape without heat | loses its shape without heat |
| germanium | Ge43H54 | holds its shape | holds its shape | holds its shape | holds its shape | loses a piece |
| gallium nitride | Ga13N13 | bends but holds | bends but holds | bends but holds | bends but holds | bends but holds |
| diamond | C48H48 | holds its shape | holds its shape | holds its shape | holds its shape | holds its shape |
| table salt | Na27Cl27 | holds its shape | bends but holds | rearranges | loses its order | loses its order |
| germanium | Ge61H64 | holds its shape | holds its shape | holds its shape | holds its shape | holds its shape |
| table salt | Na17Cl17 | bends but holds | bends but holds | rearranges | loses its order | loses its order |
| diamond | C35H38 | holds its shape | holds its shape | holds its shape | holds its shape | holds its shape |
| silicon | H64Si59 | holds its shape | holds its shape | holds its shape | holds its shape | holds its shape |
| calcium oxide | Ca24O24 | bends but holds | bends but holds | bends but holds | rearranges | rearranges |
| magnesium oxide | Mg12O12 | loses its shape without heat | loses its shape without heat | loses its shape without heat | loses its shape without heat | loses its shape without heat |
| silver chloride | Ag26Cl26 | loses its shape without heat | loses its shape without heat | loses its shape without heat | loses its shape without heat | loses its shape without heat |
| diamond | C32H36 | holds its shape | holds its shape | holds its shape | holds its shape | holds its shape |
| calcium oxide | Ca15O15 | bends but holds | bends but holds | bends but holds | bends but holds | bends but holds |
| gallium nitride | Ga14N14 | bends but holds | bends but holds | bends but holds | loses a piece | loses a piece |
| zinc sulfide | Zn12S12 | bends but holds | bends but holds | rearranges | rearranges | loses its order |
| germanium | Ge48H48 | holds its shape | holds its shape | holds its shape | holds its shape | holds its shape |


Spiral cut from lithium fluoride, Li18F18

Root-mean-square spreads of the atoms along three axes (Å): as cut 3.3 × 3.1 × 2.6, relaxed 4.2 × 1.7 × 1.1

Energy released: 27.5 eV, ±2%